## Reaction energies (calculated, gas phase, 298.15 K, machine-learned potential, ±3 kJ/mol)

reaction,type,ΔH (kJ/mol),ΔG (kJ/mol),log10 K
CP(C)C1CC(O)(OC(F)(F)F)CO1 + Cl (hydrogen chloride) = CP(C)C1CC(Cl)(OC(F)(F)F)CO1 + O (water),reverse of the exchange of chlorine for hydroxyl,12,11,-2.0